Computed isomers (isolated molecules, 298.15 K)

**C10H17BBrNO5 (±1.2 kJ/mol)**

isomer: enthalpy above the lowest of these (kJ/mol)
- O=[N+]([O-])[C@]12CCCC[C@H]1[C@H](B(O)O)[C@H](O)C[C@H]2Br: 0.0
- O=[N+]([O-])[C@]12CCCC[C@H]1[C@@H](B(O)O)[C@H](O)C[C@@H]2Br: 6.6
- O=[N+]([O-])[C@]12CCCC[C@H]1[C@H](B(O)O)[C@H](O)C[C@@H]2Br: 20.6
- O=[N+]([O-])[C@]12CCCC[C@H]1[C@@H](B(O)O)[C@H](O)C[C@H]2Br: 24.0

**C6H11FOS (±0.8 kJ/mol)**

- CS[C@H]1CCC[C@H](F)O1: 0.0
- CS[C@H]1CCC[C@@H](F)O1: 7.8

**C10H18O (±2 kJ/mol)**

- CC(=O)C1CCCCCCC1: 0.0
- C1CC[C@H]2CCOC[C@@H]2CC1: 8.4
- CC/C=C/C(=O)CC(C)(C)C: 15.6
- C=C(C)C[C@H](C=O)C(C)(C)C: 46.2
- CC[C@H]1CCCO[C@@H]2CC[C@H]12: 81.5
- C=CC[C@H](O)/C=C/C(C)(C)C: 87.9